# Weakest bonds (calculated, isolated molecules, 298.15 K, machine-learned potential, ±2 kJ/mol)

molecule	weakest bond	bond dissociation enthalpy (kJ/mol)
COOC(C)CS(C)(=O)=O	O-O	169
CC(=O)OOC(=O)CF	O-O	147
NCC=CCOO	O-O	197